# Enthalpies of homolysis of c1ncc2ocnc2n1 (computed, isolated molecules, 298.15 K, from a machine-learned potential, ±0.5 kcal/mol)

bond: radicals formed | enthalpy of homolysis (kcal/mol)
- C-H: [c]1nc2ncncc2o1 + hydrogen atom ([H]) | 118.4
- C-H: [c]1ncc2ocnc2n1 + hydrogen atom ([H]) | 110.0
- C-H: [c]1ncnc2ncoc12 + hydrogen atom ([H]) | 107.2